Vibrations of NC[C@H]1C[C@H](Cc2ccccc2)CO1, C12H17NO (computed, isolated molecules, harmonic)

Harmonic vibrations (cm^-1): 30, 30, 53, 87, 128, 195, 198, 240, 261, 300, 346, 379, 404, 411, 480, 557, 596, 629, 633, 710, 716, 768, 804, 834, 858, 865, 868, 912, 928, 933, 952, 987, 1000, 1004, 1018, 1037, 1050, 1072, 1094, 1111, 1117, 1128, 1156, 1168, 1174, 1198, 1203, 1229, 1234, 1280, 1286, 1312, 1326, 1329, 1339, 1358, 1367, 1371, 1408, 1412, 1432, 1486, 1488, 1493, 1506, 1521, 1533, 1632, 1648, 1654, 2967, 2998, 3016, 3027, 3048, 3057, 3075, 3078, 3115, 3119, 3168, 3170, 3186, 3195, 3207, 3508, 3595
Zero-point energy: 717 kJ/mol
Entropy at 298.15 K (vibrations below 60 cm^-1 counted as 60): 473.4 J/(mol K)
Rotational constants (GHz): 1.706, 0.318, 0.306